**Computed vibrations (isolated molecules, harmonic)**

C[C@H]1CC[C@@H](OCO[C@@](c2cnsc2)([N+](=O)[O-])P(C)C)NC1, C13H22N3O4PS:

Vibrational wavenumbers, cm⁻¹: 21, 32, 40, 46, 67, 77, 89, 97, 116, 151, 161, 166, 178, 197, 203, 209, 222, 244, 247, 258, 286, 297, 309, 335, 361, 374, 376, 386, 431, 454, 488, 500, 504, 566, 611, 638, 673, 681, 688, 695, 736, 781, 784, 797, 821, 824, 835, 855, 866, 885, 887, 906, 910, 917, 939, 954, 972, 975, 1004, 1005, 1016, 1027, 1052, 1076, 1095, 1116, 1131, 1150, 1166, 1174, 1192, 1216, 1219, 1254, 1255, 1296, 1310, 1321, 1333, 1334, 1341, 1360, 1368, 1371, 1379, 1386, 1392, 1405, 1413, 1423, 1451, 1461, 1465, 1477, 1479, 1480, 1489, 1491, 1503, 1510, 1517, 1540, 1571, 1600, 2963, 3018, 3024, 3031, 3033, 3038, 3038, 3044, 3048, 3076, 3082, 3096, 3106, 3108, 3110, 3121, 3124, 3141, 3142, 3221, 3264, 3482
Zero-point energy: 939.3 kJ/mol
Entropy at 298.15 K (vibrations below 60 cm^-1 counted as 60): 663.1 J/(mol K)
Rotational constants (GHz): 0.457, 0.165, 0.146

C[C@H]1CC[C@@H](OCS(N)(=O)=O)O1, C6H13NO4S:

Vibrational wavenumbers, cm⁻¹: 37, 69, 92, 143, 159, 187, 255, 265, 304, 331, 347, 377, 458, 462, 473, 493, 516, 567, 614, 682, 757, 784, 820, 858, 873, 910, 919, 974, 979, 1002, 1022, 1056, 1104, 1127, 1144, 1158, 1167, 1205, 1232, 1236, 1287, 1318, 1346, 1354, 1359, 1381, 1401, 1404, 1423, 1430, 1462, 1486, 1498, 1504, 1510, 1600, 3029, 3035, 3041, 3050, 3072, 3074, 3118, 3125, 3131, 3139, 3149, 3468, 3623
Zero-point energy: 544.2 kJ/mol
Entropy at 298.15 K (vibrations below 60 cm^-1 counted as 60): 451.2 J/(mol K)
Rotational constants (GHz): 1.561, 0.594, 0.513

C[C@H]1CC[C@H](OCc2ccc(O)[nH]2)[C@H](O)[C@@H](Sc2cccnn2)C1, C17H23N3O3S:

Vibrational wavenumbers, cm⁻¹: 24, 32, 59, 60, 78, 83, 94, 127, 131, 148, 160, 183, 205, 210, 239, 253, 254, 285, 294, 298, 340, 350, 373, 375, 405, 423, 447, 455, 477, 480, 496, 507, 537, 558, 607, 629, 644, 661, 683, 699, 708, 748, 750, 762, 764, 773, 782, 813, 824, 843, 863, 930, 943, 952, 953, 972, 981, 1000, 1005, 1013, 1015, 1023, 1032, 1053, 1068, 1072, 1078, 1092, 1104, 1116, 1143, 1173, 1184, 1195, 1201, 1221, 1231, 1236, 1240, 1262, 1271, 1274, 1288, 1306, 1313, 1316, 1342, 1350, 1360, 1370, 1372, 1381, 1392, 1395, 1404, 1411, 1420, 1434, 1437, 1451, 1461, 1492, 1501, 1502, 1509, 1513, 1516, 1539, 1578, 1586, 1628, 1685, 3003, 3016, 3019, 3028, 3041, 3052, 3053, 3059, 3064, 3078, 3099, 3102, 3106, 3110, 3120, 3198, 3205, 3220, 3242, 3270, 3518, 3549, 3775
Zero-point energy: 1030.0 kJ/mol
Entropy at 298.15 K (vibrations below 60 cm^-1 counted as 60): 643.3 J/(mol K)
Rotational constants (GHz): 0.249, 0.222, 0.154

C[C@H]1CC[C@H](OCc2ccc(O)[nH]2)[C@@H](O)[C@@H](Sc2cccnn2)C1, C17H23N3O3S:

Vibrational wavenumbers, cm⁻¹: 22, 28, 42, 69, 74, 83, 114, 126, 144, 153, 176, 186, 196, 215, 232, 245, 255, 269, 300, 314, 338, 342, 345, 372, 379, 400, 430, 437, 453, 476, 492, 495, 539, 546, 565, 630, 636, 652, 666, 672, 704, 745, 748, 757, 772, 775, 809, 828, 833, 854, 885, 898, 939, 946, 976, 981, 998, 1000, 1009, 1009, 1016, 1036, 1044, 1057, 1065, 1073, 1091, 1102, 1106, 1116, 1143, 1159, 1172, 1182, 1194, 1202, 1206, 1230, 1238, 1245, 1252, 1274, 1292, 1298, 1299, 1324, 1333, 1347, 1351, 1367, 1380, 1388, 1395, 1401, 1408, 1412, 1412, 1417, 1444, 1446, 1450, 1465, 1486, 1496, 1498, 1500, 1505, 1508, 1570, 1584, 1628, 1644, 2987, 2998, 3010, 3025, 3028, 3037, 3037, 3064, 3066, 3077, 3085, 3093, 3102, 3111, 3114, 3194, 3200, 3217, 3229, 3262, 3472, 3662, 3765
Zero-point energy: 1026.8 kJ/mol
Entropy at 298.15 K (vibrations below 60 cm^-1 counted as 60): 642.8 J/(mol K)
Rotational constants (GHz): 0.303, 0.196, 0.138

CS(=O)(=O)c1cc(F)cc(O[C@@H]2CC[C@H](C)CC2)c1C(F)F, C15H19F3O3S:

Vibrational wavenumbers, cm⁻¹: 18, 39, 52, 55, 65, 77, 113, 133, 148, 167, 190, 209, 218, 222, 237, 251, 260, 264, 286, 294, 326, 350, 372, 378, 398, 446, 458, 470, 490, 512, 531, 543, 570, 596, 613, 635, 647, 667, 760, 777, 780, 800, 830, 846, 869, 886, 895, 900, 957, 971, 978, 983, 994, 1000, 1011, 1042, 1068, 1080, 1092, 1106, 1120, 1123, 1167, 1181, 1186, 1195, 1207, 1226, 1235, 1274, 1298, 1323, 1334, 1341, 1346, 1358, 1359, 1376, 1380, 1382, 1390, 1399, 1402, 1418, 1422, 1438, 1458, 1464, 1485, 1488, 1492, 1496, 1509, 1511, 1516, 1520, 1635, 1648, 3012, 3017, 3020, 3036, 3040, 3048, 3054, 3058, 3075, 3078, 3093, 3103, 3109, 3117, 3165, 3172, 3174, 3237, 3240
Zero-point energy: 860.6 kJ/mol
Entropy at 298.15 K (vibrations below 60 cm^-1 counted as 60): 628.7 J/(mol K)
Rotational constants (GHz): 0.496, 0.139, 0.119

C[C@H]1CC[C@H](Oc2ccccc2)[C@H]1/C=N/O, C13H17NO2:

Vibrational wavenumbers, cm⁻¹: 19, 44, 66, 71, 127, 153, 157, 172, 225, 248, 273, 296, 337, 350, 397, 398, 422, 479, 518, 521, 570, 596, 622, 677, 705, 756, 765, 791, 836, 838, 867, 898, 903, 932, 956, 972, 978, 980, 996, 1011, 1015, 1028, 1036, 1051, 1101, 1112, 1115, 1151, 1169, 1171, 1197, 1199, 1248, 1258, 1273, 1289, 1306, 1321, 1326, 1332, 1354, 1361, 1373, 1389, 1407, 1420, 1442, 1483, 1490, 1505, 1506, 1511, 1532, 1634, 1651, 1695, 3030, 3033, 3048, 3061, 3074, 3092, 3101, 3105, 3110, 3116, 3129, 3182, 3189, 3202, 3209, 3215, 3843
Zero-point energy: 736.4 kJ/mol
Entropy at 298.15 K (vibrations below 60 cm^-1 counted as 60): 510.4 J/(mol K)
Rotational constants (GHz): 0.866, 0.320, 0.274